Conformers, calculated (isolated molecules, atoms numbered as in the SMILES, hydrogens last, ±0.1 kcal/mol)

C=C[C@@H](COC)OC/C=C/B(O)O:

conformer: shape | energy above the lowest (kcal/mol)
1: C1-C2-C3-C4 117°; C2-C3-C4-O5 54°; C3-C4-O5-C6 179°; C2-C3-O7-C8 70°; C3-O7-C8-C9 -178° | 0.00
2: C1-C2-C3-C4 127°; C2-C3-C4-O5 -52°; C3-C4-O5-C6 -69°; C2-C3-O7-C8 71°; C3-O7-C8-C9 68° | 0.66
3: C1-C2-C3-C4 119°; C2-C3-C4-O5 -169°; C3-C4-O5-C6 -174°; C2-C3-O7-C8 76°; C3-O7-C8-C9 -176° | 1.02
4: C1-C2-C3-C4 107°; C2-C3-C4-O5 -72°; C3-C4-O5-C6 177°; C2-C3-O7-C8 149°; C3-O7-C8-C9 170° | 2.58

C=C[C@@H](S/C=C\CN)c1ccc(OC)cc1:

1: C1-C2-C3-S4 114°; C2-C3-S4-C5 -62°; C3-S4-C5-C6 -156°; C5-C6-C7-N8 137°; C6-C7-N8-H25 -67° | 0.00
2: C1-C2-C3-S4 116°; C2-C3-S4-C5 -59°; C3-S4-C5-C6 160°; C5-C6-C7-N8 -128°; C6-C7-N8-H25 -62° | 0.67
3: C1-C2-C3-S4 2°; C2-C3-S4-C5 74°; C3-S4-C5-C6 153°; C5-C6-C7-N8 -135°; C6-C7-N8-H25 -177° | 0.93
4: C1-C2-C3-S4 109°; C2-C3-S4-C5 173°; C3-S4-C5-C6 -173°; C5-C6-C7-N8 140°; C6-C7-N8-H25 176° | 1.04
5: C1-C2-C3-S4 -7°; C2-C3-S4-C5 -68°; C3-S4-C5-C6 -164°; C5-C6-C7-N8 126°; C6-C7-N8-H25 -56° | 1.18

COCS(=O)(=O)NCC1CC1:

1: C1-O2-C3-S4 -89°; O2-C3-S4-O5 -173°; C3-S4-N7-C8 98°; S4-N7-C8-C9 -177°; N7-C8-C9-C10 -81° | 0.00
2: C1-O2-C3-S4 88°; O2-C3-S4-O5 -57°; C3-S4-N7-C8 -75°; S4-N7-C8-C9 -147°; N7-C8-C9-C10 149° | 0.62
3: C1-O2-C3-S4 -85°; O2-C3-S4-O5 -178°; C3-S4-N7-C8 -94°; S4-N7-C8-C9 -179°; N7-C8-C9-C10 152° | 0.65
4: C1-O2-C3-S4 88°; O2-C3-S4-O5 -56°; C3-S4-N7-C8 -97°; S4-N7-C8-C9 167°; N7-C8-C9-C10 -79° | 0.72
5: C1-O2-C3-S4 -168°; O2-C3-S4-O5 -163°; C3-S4-N7-C8 -62°; S4-N7-C8-C9 -176°; N7-C8-C9-C10 -82° | 1.26

C(=C\c1ccccc1)/Cc1cnn[nH]1:

1: C1-C2-C3-C4 -170°; C2-C1-C9-C10 115°; C1-C9-C10-C11 140° | 0.00
2: C1-C2-C3-C4 -174°; C2-C1-C9-C10 7°; C1-C9-C10-C11 -104° | 0.59
3: C1-C2-C3-C4 -16°; C2-C1-C9-C10 119°; C1-C9-C10-C11 -23° | 1.11
4: C1-C2-C3-C4 14°; C2-C1-C9-C10 123°; C1-C9-C10-C11 -90° | 1.70

CNc1ncc(C(C)C)cn1:

1: C1-N2-C3-N4 -11°; C5-C6-C7-C8 -123° | 0.00
2: C1-N2-C3-N4 11°; C5-C6-C7-C8 66° | 0.08

C=C(C)[C@@H]1O[C@@H]1S:

1: C1-C2-C4-O5 -7°; O5-C6-S7-H15 -56° | 0.00
2: C1-C2-C4-O5 143°; O5-C6-S7-H15 -67° | 2.28